# Acidities, calculated (gas phase, 298.15 K, ±2 kJ/mol)

## NCc1c(O)ccc2noc(CCO)c12

| ion formed | atom | deprotonation enthalpy (kJ/mol) |
| --- | --- | --- |
| NCc1c([O-])ccc2noc(CCO)c12 | O | 1418 |
| NCc1c(O)ccc2noc(CC[O-])c12 | O | 1474 |

## N=CS

| ion formed | atom | deprotonation enthalpy (kJ/mol) |
| --- | --- | --- |
| N=C[S-] | S | 1405 |

## C=CC1CNC(C)C1

| ion formed | atom | deprotonation enthalpy (kJ/mol) |
| --- | --- | --- |
| C=CC1C[N-]C(C)C1 | N | 1609 |

## NC(=O)c1ccc(S)nn1

| ion formed | atom | deprotonation enthalpy (kJ/mol) |
| --- | --- | --- |
| NC(=O)c1ccc([S-])nn1 | S | 1368 |
| [NH-]C(=O)c1ccc(S)nn1 | N | 1488 |

## CSC(=O)COc1ccccc1

| ion formed | atom | deprotonation enthalpy (kJ/mol) |
| --- | --- | --- |
| CSC(=O)[CH-]Oc1ccccc1 | C | 1482 |